Computed isomers of C7H11F3O3S (isolated molecules, 298.15 K, ±3 kJ/mol)

isomer	relative enthalpy (kJ/mol)
C[C@@H](CC(F)(F)F)OC(=O)C[S@@](C)=O	0.0
CS(=O)(=O)[C@@H]1CCC[C@H](C(F)(F)F)O1	19.3